Tautomers (calculated, isolated molecules, 298.15 K, ±0.5 kcal/mol)

tautomer A	tautomer B	ΔH (A to B) (kcal/mol)	ΔG (A to B) (kcal/mol)	B at equilibrium (%)
OC1=C(Cl)CC(C2CC2)O1	O=C1OC(C2CC2)CC1Cl	-23.3	-22.8	>99
O=C1OC(C2CC2)CC1=[N+]([O-])O	O=C1OC(C2CC2)CC1[N+](=O)[O-]	-4.6	-5.2	>99
O=[N+]([O-])C1=C(O)OC(C2CC2)C1	O=C1OC(C2CC2)CC1[N+](=O)[O-]	-9.5	-10.1	>99
OCC1CC(Br)=C(O)O1	O=C1OC(CO)CC1Br	-23.6	-23.2	>99
OCC1CC(Cc2ccccc2)=C(O)O1	O=C1OC(CO)CC1Cc1ccccc1	-24.4	-23.3	>99